**Geometry (calculated, gas phase, Å, at the energy minimum)**

17
C7H5F3OS
C 0.0673 -2.1835 -1.2870
F -0.5995 -3.2185 -1.7630
C -0.3372 -0.1149 -0.2755
H -0.2666 1.3228 2.7722
H 0.8817 3.0743 1.4803
C 0.5415 2.1794 0.9800
C 0.2817 0.8769 -1.0210
C -0.5561 0.0248 1.0931
H 1.2186 2.8009 -0.9647
F 0.8965 -1.7470 -2.2349
O -0.8395 -1.2512 -0.9213
C 0.7321 2.0277 -0.3893
F 0.8171 -2.5892 -0.2663
H 0.4031 0.7361 -2.0841
H -1.7713 -1.9569 1.0831
S -1.3667 -1.1748 2.0871
C -0.1028 1.1930 1.7112

Structure: FC(F)(F)Oc1ccccc1S

20
C7H11NO
H -1.4870 -2.1015 -0.6679
H 1.5712 2.2462 2.8062
C 2.0878 1.2975 2.7667
C 0.6658 0.5304 0.9586
O 3.0769 1.2350 3.6864
C -1.8947 -1.1113 -0.8653
H -2.7873 -0.9544 -0.2640
H 0.1431 1.4945 1.0021
C -0.7649 -0.0656 -0.7624
H -0.2466 0.6047 -2.8620
H 0.2206 -1.0540 -2.4143
H -2.1251 -1.6632 -3.0510
H 3.5123 0.3807 3.6215
N 0.3284 -0.3706 0.1213
C -0.5192 -0.2677 -2.2723
H -1.1836 0.9321 -0.5745
C -1.9557 -0.8241 -2.3816
C 1.7524 0.3372 1.8966
H -2.6719 -0.0365 -2.6100
H 2.2775 -0.6095 1.8658

Structure: O/C=C/C=N/C1CCC1

20
C7H11NO
H -0.5376 2.0072 -0.4440
C 0.6816 -0.8958 -1.3768
H 3.2094 -1.6890 -1.6115
C 1.6951 -0.9344 -0.3313
H -2.8248 0.6947 -0.8805
O 3.9689 -1.4586 0.2402
H -2.6018 2.4478 0.8925
H 1.4511 -0.6074 0.6716
H -2.1167 1.2122 2.0657
H 3.6853 -1.1673 1.1114
C -1.0099 -0.0612 0.0041
H 0.1916 1.5295 1.1052
C -0.6580 1.3827 0.4405
H 1.0125 -1.2273 -2.3601
H -0.7620 -0.7708 0.8004
C -2.4947 0.3317 0.0914
C 2.9311 -1.3660 -0.6177
H -3.1992 -0.4077 0.4652
C -2.0857 1.4996 1.0160
N -0.5362 -0.5200 -1.2822

Structure: O/C=C/C=N\C1CCC1

20
C7H11NO
H 3.1887 -0.4845 0.3071
C 0.4036 -1.4769 -0.6528
H -0.8855 2.4870 -0.5832
C -1.5773 0.9015 0.7479
H -2.6391 3.0702 0.0902
C 0.9628 -0.1969 0.0157
C 1.8102 -2.0977 -0.5146
C 2.3718 -0.6641 -0.3878
C -2.7586 1.4477 1.0832
H -3.4453 0.9456 1.7482
O -3.2614 2.6335 0.6776
H 1.9093 -2.6519 0.4173
H -1.3558 -0.0648 1.1730
H 2.6212 -0.2491 -1.3629
H 0.8422 -0.2509 1.1020
N 0.5316 1.0817 -0.5036
H 0.1656 -1.2665 -1.6951
C -0.6142 1.5249 -0.1462
H 2.1718 -2.7133 -1.3338
H -0.4416 -1.9753 -0.1821

Structure: O/C=C\C=N/C1CCC1

22
C6H11NO4
C -1.5770 -0.2288 -0.5394
C 1.3813 2.0264 0.9436
H -0.8568 0.6924 1.8253
C -0.2015 -0.3239 0.0521
H -0.0859 -0.8727 2.0984
O 0.4294 2.7216 0.7125
O 2.4114 -0.0959 1.5168
H -1.6524 -2.5402 -2.9133
N -1.3868 -2.1641 -2.0139
C -1.6602 -0.7295 -1.9675
H -1.8669 0.8241 -0.4668
H 3.1749 1.5760 0.7861
H -2.6730 -0.5639 -2.3318
O 0.7684 -0.6738 -0.6010
H 2.2136 -0.5476 0.6819
C 1.2921 0.7348 1.7631
H 1.3512 1.0330 2.8109
H -0.9848 -0.1365 -2.5914
H -0.3917 -2.3167 -1.9156
O 2.6150 2.3280 0.5350
H -2.2597 -0.7892 0.1050
C -0.0407 0.0465 1.5101

Structure: NCCC(=O)C[C@@H](O)C(=O)O

31
C15H16
H 1.9578 -1.5670 2.4645
C -2.3759 -0.4680 0.2498
H 2.2766 -2.7171 1.1626
C -0.5312 -2.3230 1.1239
C -0.5957 2.7341 -2.2019
H 0.2657 4.6594 -1.7997
C 1.4195 -0.8375 0.4839
C -0.0273 2.1402 0.4511
H -0.8203 2.9594 -3.2351
C -2.8186 -1.6886 0.7429
C -0.0666 -1.1029 0.6301
H 0.7533 4.1328 0.5699
H -2.2136 -3.5726 1.5764
C 1.8487 -1.0763 -0.9660
H -3.0905 0.2708 -0.0887
H -1.3895 0.7398 -2.3084
C -1.0154 -0.1592 0.1934
H 1.2691 -0.4628 -1.6545
C -0.6300 1.1693 -0.3521
C 2.2868 -1.6598 1.4300
H 0.1759 1.9175 1.4904
C 0.0139 3.6889 -1.3964
C -1.8887 -2.6186 1.1854
H 3.3205 -1.3210 1.3679
C 0.2931 3.3898 -0.0666
H 2.9040 -0.8360 -1.0981
H -3.8765 -1.9049 0.7862
C -0.9170 1.4850 -1.6815
H 1.6992 -2.1238 -1.2329
H 1.5945 0.2152 0.7074
H 0.1780 -3.0630 1.4659

Structure: CC(C)c1ccccc1-c1ccccc1